Conformers, computed (isolated molecules, atoms numbered as in the SMILES, hydrogens last, from a machine-learned potential, ±0.1 kcal/mol):

CC(C)(CO)[C@@H](CO)c1ccc(OCc2cc[nH]c2)nc1

conformer: shape | energy above the lowest (kcal/mol)
1: C1-C2-C4-O5 62°; C2-C4-O5-H30 -177°; C1-C2-C6-C7 59°; C2-C6-C7-O8 -173°; C6-C7-O8-H34 -55° | 0.00
2: C1-C2-C4-O5 167°; C2-C4-O5-H30 80°; C1-C2-C6-C7 173°; C2-C6-C7-O8 -77°; C6-C7-O8-H34 -164°; hydrogen bond O5-H···O8 1.85 Å | 0.27
3: C1-C2-C4-O5 -66°; C2-C4-O5-H30 169°; C1-C2-C6-C7 167°; C2-C6-C7-O8 -81°; C6-C7-O8-H34 18°; hydrogen bond O8-H···O5 1.89 Å | 1.11
4: C1-C2-C4-O5 -50°; C2-C4-O5-H30 -61°; C1-C2-C6-C7 53°; C2-C6-C7-O8 71°; C6-C7-O8-H34 175°; hydrogen bond O5-H···O8 1.82 Å | 1.38
5: C1-C2-C4-O5 -52°; C2-C4-O5-H30 177°; C1-C2-C6-C7 80°; C2-C6-C7-O8 -56°; C6-C7-O8-H34 80°; hydrogen bond O8-H···O5 1.96 Å | 1.77

CC(C)(CO)[C@@H]1CN([Si](C)(C)C)C[C@@H]1O[C@H]1CC[C@H](NN)NC1

1: C1-C2-C4-O5 57°; C2-C4-O5-H32 -70°; C1-C2-C6-C7 42°; C7-N8-Si9-C10 68°; C13-C14-O15-C16 102°; O15 on C16 equatorial; N20 on C19 equatorial | 0.00
2: C1-C2-C4-O5 -59°; C2-C4-O5-H32 178°; C1-C2-C6-C7 65°; C7-N8-Si9-C10 53°; C13-C14-O15-C16 63°; O15 on C16 axial; N20 on C19 axial | 1.40
3: C1-C2-C4-O5 163°; C2-C4-O5-H32 48°; C1-C2-C6-C7 -76°; C7-N8-Si9-C10 -46°; C13-C14-O15-C16 -55°; O15 on C16 equatorial; N20 on C19 equatorial; hydrogen bond O5-H···O15 1.85 Å | 1.45
4: C1-C2-C4-O5 166°; C2-C4-O5-H32 25°; C1-C2-C6-C7 -79°; C7-N8-Si9-C10 -84°; C13-C14-O15-C16 74°; O15 on C16 equatorial; N20 on C19 equatorial; hydrogen bond O5-H···O15 1.87 Å | 2.05
5: C1-C2-C4-O5 177°; C2-C4-O5-H32 -171°; C1-C2-C6-C7 -57°; C7-N8-Si9-C10 72°; C13-C14-O15-C16 107°; O15 on C16 equatorial; N20 on C19 equatorial | 2.09